Distorted molecules, computed positions (Å) and forces (eV/Å, ±0.009). Atoms in the order of the SMILES, hydrogens last

# c1ccc2c(C3CC3)c[nH]c2c1

Energy above the relaxed shape: 0.385 eV

C1: at (-1.234, 3.051, 0.821); force (-0.157, -1.100, -0.082)
C2: at (-2.054, 1.916, 0.952); force (-0.073, -0.898, 0.144)
C3: at (-1.611, 0.639, 0.550); force (0.340, 2.113, -0.041)
C4: at (-0.347, 0.525, -0.023); force (0.687, 1.164, -0.199)
C5: at (0.424, -0.552, -0.567); force (0.102, 0.035, 0.120)
C6: at (-0.037, -1.956, -0.642); force (0.063, 1.826, -0.064)
C7: at (0.016, -2.822, 0.559); force (-0.631, 0.378, 2.257)
C8: at (0.911, -3.033, -0.557); force (3.788, -2.844, -1.088)
C9: at (1.629, -0.016, -0.959); force (-0.380, -0.128, -0.054)
N10: at (1.626, 1.356, -0.716); force (0.218, -1.871, -0.425)
C11: at (0.457, 1.714, -0.156); force (-1.168, -0.225, 0.591)
C12: at (0.025, 2.969, 0.271); force (-0.098, -0.478, -0.179)
H13: at (-1.583, 3.978, 1.173); force (-0.423, 1.015, 0.317)
H14: at (-3.046, 1.997, 1.416); force (0.511, 0.080, -0.282)
H15: at (-2.244, -0.185, 0.634); force (-0.879, -1.241, 0.214)
H16: at (-0.866, -2.134, -1.262); force (-0.976, -0.045, -0.808)
H17: at (0.398, -2.385, 1.482); force (0.012, -0.087, -0.376)
H18: at (-0.780, -3.509, 0.728); force (-0.447, -0.349, -0.035)
H19: at (0.783, -3.968, -1.155); force (0.001, 1.075, 0.460)
H20: at (2.011, -2.840, -0.360); force (-1.531, 0.026, -0.425)
H21: at (2.468, -0.529, -1.422); force (-0.190, 0.347, 0.165)
H22: at (2.393, 1.928, -0.913); force (0.880, 0.908, -0.178)
H23: at (0.621, 3.850, 0.157); force (0.354, 0.296, -0.033)

Bond to hydrogen, length, relaxed length, force on H away from its neighbour:
C1–H13 1.051 1.080 1.142
C2–H14 1.098 1.081 -0.575
C3–H15 1.042 1.082 1.532
C6–H16 1.050 1.083 1.255
C7–H17 1.090 1.079 -0.349
C7–H18 1.065 1.080 0.554
C8–H19 1.117 1.079 -1.146
C8–H20 1.134 1.079 -1.554
C9–H21 1.087 1.077 -0.381
N10–H22 0.977 1.002 1.259
C12–H23 1.070 1.082 0.445

# O=C(CCC(=O)c1ccco1)c1ccccc1

Energy above the relaxed shape: 0.558 eV

O1: at (0.496, 0.465, -1.175); force (0.023, -0.010, 0.043)
C2: at (-0.318, 0.879, -0.374); force (0.045, -0.047, -0.004)
C3: at (-0.095, 0.704, 1.114); force (0.017, 0.034, 0.006)
C4: at (1.154, -0.106, 1.392); force (-0.012, -0.002, -0.017)
C5: at (0.968, -1.552, 0.989); force (-0.007, 0.001, 0.010)
O6: at (-0.128, -2.040, 0.794); force (0.012, 0.007, -0.001)
C7: at (2.170, -2.383, 0.879); force (0.023, -0.047, -0.002)
C8: at (2.329, -3.703, 0.578); force (-0.018, 0.029, 0.000)
C9: at (3.729, -3.956, 0.627); force (0.026, -0.032, -0.004)
C10: at (4.314, -2.774, 0.954); force (-0.027, 0.006, -0.002)
O11: at (3.386, -1.804, 1.113); force (0.000, 0.026, 0.002)
C12: at (-1.550, 1.586, -0.834); force (0.177, -0.087, -0.181)
C13: at (-2.487, 2.105, 0.060); force (-0.011, 0.004, -0.043)
C14: at (-3.614, 2.765, -0.414); force (-0.029, 0.020, -0.006)
C15: at (-3.812, 2.910, -1.782); force (0.040, -0.038, 0.032)
C16: at (-2.881, 2.390, -2.679); force (0.089, -0.041, -0.159)
C17: at (-1.755, 1.733, -2.208); force (2.523, -1.418, -2.406)
H18: at (-0.970, 0.217, 1.544); force (-0.014, -0.008, 0.004)
H19: at (-0.020, 1.695, 1.570); force (0.000, -0.009, 0.000)
H20: at (2.015, 0.302, 0.867); force (0.003, 0.000, 0.000)
H21: at (1.395, -0.093, 2.457); force (-0.004, 0.002, 0.007)
H22: at (1.532, -4.387, 0.351); force (-0.006, -0.005, -0.001)
H23: at (4.237, -4.886, 0.443); force (-0.009, 0.007, -0.002)
H24: at (5.335, -2.476, 1.101); force (0.015, 0.004, 0.005)
H25: at (-2.344, 1.995, 1.125); force (0.010, -0.005, 0.001)
H26: at (-4.337, 3.165, 0.283); force (-0.002, 0.003, 0.004)
H27: at (-4.690, 3.421, -2.150); force (0.000, 0.002, -0.008)
H28: at (-3.037, 2.500, -3.743); force (-0.007, 0.004, 0.017)
H29: at (-0.873, 1.240, -3.020); force (-2.856, 1.601, 2.703)

Bond to hydrogen, length, relaxed length, force on H away from its neighbour:
C3–H18 1.090 1.090 0.016
C3–H19 1.093 1.093 -0.008
C4–H20 1.088 1.088 0.002
C4–H21 1.092 1.092 0.006
C8–H22 1.075 1.075 0.008
C9–H23 1.076 1.076 -0.010
C10–H24 1.074 1.074 0.016
C13–H25 1.080 1.080 0.003
C14–H26 1.081 1.081 0.005
C15–H27 1.080 1.080 0.004
C16–H28 1.081 1.081 -0.015
C17–H29 1.296 1.080 -4.245

# O=CC(C=O)/C=C\CCO

Energy above the relaxed shape: 5.897 eV

O1: at (2.450, -1.159, 2.586); force (0.737, -3.918, 5.833)
C2: at (2.177, -0.537, 1.680); force (1.747, 4.919, -7.285)
C3: at (0.836, -0.127, 1.129); force (-0.815, -2.371, 0.926)
C4: at (-0.138, -0.319, 2.233); force (-7.885, -4.164, 0.199)
O5: at (-1.455, -0.898, 2.008); force (7.516, 3.593, 1.089)
C6: at (0.586, -1.317, -0.114); force (-1.285, 6.945, -0.920)
C7: at (0.135, -0.606, -1.300); force (3.259, -9.576, 4.908)
C8: at (0.085, 0.724, -1.560); force (-5.611, 2.426, -7.841)
C9: at (-1.588, 1.144, -1.515); force (0.723, -6.287, 1.983)
O10: at (-1.946, 1.116, -0.141); force (-0.038, 0.036, -0.147)
H11: at (3.087, -0.178, 0.958); force (-1.659, -0.427, 0.956)
H12: at (0.727, 0.992, 1.024); force (0.574, -1.129, -1.276)
H13: at (0.076, -0.145, 3.334); force (-0.069, 0.043, -1.499)
H14: at (0.662, -2.386, 0.103); force (-0.127, 0.641, -0.048)
H15: at (0.048, -1.491, -1.970); force (-0.691, 1.621, -0.818)
H16: at (0.119, 0.730, -2.839); force (0.533, 0.460, 3.215)
H17: at (0.622, 1.533, -1.222); force (1.313, 1.127, 1.348)
H18: at (-1.754, 1.969, -2.033); force (-0.263, 4.702, -1.002)
H19: at (-2.365, 0.477, -2.156); force (2.276, 0.294, 1.369)
H20: at (-1.791, 0.226, 0.289); force (-0.237, 1.064, -0.987)

Bond to hydrogen, length, relaxed length, force on H away from its neighbour:
C2–H11 1.216 1.103 -1.935
C3–H12 1.129 1.095 -1.056
C4–H13 1.135 1.099 -1.460
C6–H14 1.093 1.083 -0.645
C7–H15 1.113 1.085 -0.742
C8–H16 1.279 1.090 -3.198
C8–H17 1.028 1.090 2.016
C9–H18 0.988 1.089 4.495
C9–H19 1.208 1.094 -2.353
O10–H20 1.001 0.965 -1.407

# N#CC[C@H](CO)[C@H]1CO1

Energy above the relaxed shape: 4.308 eV

N1: at (0.896, 0.970, -3.188); force (-7.586, -3.298, 6.235)
C2: at (-0.044, 0.596, -2.340); force (12.112, 4.833, -11.170)
C3: at (-0.724, 0.507, -1.219); force (-4.314, -2.587, 5.882)
C4: at (-0.180, -0.719, -0.262); force (-0.367, 3.854, 3.662)
C5: at (-1.299, -1.143, 0.759); force (7.620, -6.817, -3.661)
O6: at (-1.785, -0.154, 1.288); force (-2.980, 8.854, 6.654)
C7: at (1.033, -0.392, 0.669); force (0.700, 4.940, -1.570)
C8: at (1.741, 0.979, 0.487); force (3.663, -1.533, 0.963)
O9: at (0.937, 0.831, 1.605); force (-1.651, -1.068, -0.443)
H10: at (-1.754, 0.268, -1.603); force (0.315, -0.333, 1.022)
H11: at (-0.907, 1.397, -0.584); force (0.646, -0.222, -0.612)
H12: at (0.150, -1.505, -0.776); force (1.017, -3.150, -2.592)
H13: at (-0.731, -1.936, 1.403); force (-1.076, 1.065, -0.408)
H14: at (-1.865, -1.703, 0.112); force (-2.818, -1.194, -0.870)
H15: at (-1.121, 0.395, 1.897); force (-1.836, -1.927, -2.203)
H16: at (1.691, -1.090, 1.131); force (-0.209, -0.939, 0.025)
H17: at (1.552, 1.688, -0.316); force (-0.645, -0.171, 0.223)
H18: at (2.897, 1.048, 0.837); force (-2.592, -0.310, -1.133)

Bond to hydrogen, length, relaxed length, force on H away from its neighbour:
C3–H10 1.125 1.089 -0.567
C3–H11 1.109 1.090 -0.635
C4–H12 0.995 1.094 4.163
C5–H13 1.169 1.094 -1.470
C5–H14 1.026 1.089 2.755
O6–H15 1.055 0.962 -3.430
C7–H16 1.065 1.085 0.497
C8–H17 1.088 1.081 -0.164
C8–H18 1.210 1.083 -2.822

# C=CC[C@H]1CC[C@@H](CC=C)C1=O

Energy above the relaxed shape: 1.215 eV

C1: at (-1.135, -2.991, -0.545); force (0.796, 2.259, 5.004)
C2: at (-0.574, -2.561, 0.659); force (-0.076, -0.643, -2.169)
C3: at (-1.269, -1.653, 1.665); force (-2.887, -1.743, -0.089)
C4: at (-0.954, -0.185, 1.623); force (3.190, -0.611, -3.240)
C5: at (0.597, 0.181, 1.576); force (-2.283, 0.722, 1.016)
C6: at (0.591, 1.529, 0.844); force (2.654, 1.318, 1.968)
C7: at (-0.409, 1.446, -0.243); force (0.232, 0.243, 0.298)
C8: at (0.197, 0.852, -1.498); force (3.898, 1.184, 0.741)
C9: at (1.275, 1.835, -2.115); force (-2.240, -1.827, 0.801)
C10: at (2.549, 1.541, -2.276); force (-0.033, -0.238, 0.015)
C11: at (-1.399, 0.484, 0.323); force (-0.872, -0.789, -0.449)
O12: at (-2.403, 0.203, -0.277); force (-0.837, -0.271, -0.084)
H13: at (-0.600, -3.503, -1.228); force (1.766, -1.759, -1.915)
H14: at (-2.131, -2.789, -0.759); force (-1.626, 0.550, -0.367)
H15: at (0.476, -2.886, 0.844); force (-0.842, 0.483, -0.023)
H16: at (-1.148, -2.040, 2.697); force (0.183, 0.185, -0.530)
H17: at (-2.431, -1.792, 1.451); force (2.195, 0.448, 0.415)
H18: at (-1.404, 0.334, 2.366); force (-1.411, 1.461, 2.604)
H19: at (0.987, 0.214, 2.599); force (0.286, 0.000, -0.458)
H20: at (1.050, -0.549, 0.981); force (1.025, -1.193, -0.630)
H21: at (0.319, 2.275, 1.618); force (-0.087, -0.118, -0.517)
H22: at (1.639, 1.839, 0.522); force (-1.319, -0.445, 0.178)
H23: at (-0.909, 2.402, -0.432); force (0.133, -0.213, -0.249)
H24: at (0.722, -0.107, -1.331); force (-0.301, 0.352, 0.344)
H25: at (-0.548, 0.647, -2.153); force (-2.250, -0.419, -2.268)
H26: at (0.854, 2.750, -2.439); force (-0.120, 0.961, -0.286)
H27: at (3.194, 2.243, -2.749); force (0.546, 0.251, -0.159)
H28: at (2.919, 0.579, -1.971); force (0.280, -0.146, 0.048)

Bond to hydrogen, length, relaxed length, force on H away from its neighbour:
C1–H13 1.007 1.080 3.130
C1–H14 1.039 1.082 1.742
C2–H15 1.115 1.085 -0.938
C3–H16 1.109 1.092 -0.538
C3–H17 1.190 1.090 -2.271
C4–H18 1.012 1.097 3.289
C5–H19 1.095 1.089 -0.326
C5–H20 1.045 1.091 1.636
C6–H21 1.109 1.092 -0.419
C6–H22 1.139 1.088 -1.385
C7–H23 1.095 1.090 -0.204
C8–H24 1.106 1.094 -0.396
C8–H25 1.013 1.092 3.206
C9–H26 1.058 1.086 0.966
C10–H27 1.064 1.080 0.567
C10–H28 1.075 1.083 0.241

# N[C@](O)(COC(F)(F)F)Oc1ccccc1

Energy above the relaxed shape: 1.527 eV

N1: at (-0.610, 2.525, 1.619); force (-1.657, -0.390, -0.998)
C2: at (0.107, 1.607, 0.753); force (-2.110, -0.322, 1.913)
O3: at (1.329, 2.133, 0.542); force (1.978, -2.858, -0.567)
C4: at (-0.650, 1.360, -0.517); force (0.564, 1.906, -2.325)
O5: at (-1.959, 0.945, -0.244); force (-1.084, -1.217, 0.589)
C6: at (-2.693, 0.530, -1.285); force (2.204, 3.890, -2.817)
F7: at (-3.833, 0.131, -0.955); force (-2.067, -1.252, 1.231)
F8: at (-2.908, 1.645, -2.161); force (0.080, -0.862, 1.140)
F9: at (-2.085, -0.306, -2.104); force (0.278, -1.034, 0.401)
O10: at (0.174, 0.354, 1.425); force (0.240, 1.060, 0.994)
C11: at (0.726, -0.729, 0.810); force (3.868, 4.241, 0.488)
C12: at (-0.055, -1.721, 0.600); force (-3.454, -6.345, -1.660)
C13: at (0.464, -2.930, -0.038); force (-0.851, 0.414, -0.778)
C14: at (1.767, -2.951, -0.549); force (-3.002, 4.970, 3.711)
C15: at (2.557, -1.807, -0.246); force (2.906, -1.543, -0.886)
C16: at (2.113, -0.722, 0.452); force (-1.002, 0.123, -0.259)
H17: at (-0.267, 2.474, 2.562); force (0.168, -0.222, 0.210)
H18: at (-1.631, 2.294, 1.617); force (1.407, 0.267, 0.141)
H19: at (1.247, 3.041, 0.505); force (-0.339, 2.868, -0.042)
H20: at (-0.715, 2.317, -1.111); force (0.187, -0.842, 0.622)
H21: at (-0.105, 0.642, -1.133); force (-0.099, -0.076, 0.198)
H22: at (-1.139, -1.685, 0.867); force (1.197, 0.043, -0.167)
H23: at (-0.251, -3.759, -0.291); force (0.851, 0.865, 0.550)
H24: at (2.166, -3.751, -0.938); force (1.942, -4.012, -2.284)
H25: at (3.680, -1.918, -0.532); force (-2.060, 0.607, 0.457)
H26: at (2.726, 0.156, 0.623); force (-0.144, -0.278, 0.137)

Bond to hydrogen, length, relaxed length, force on H away from its neighbour:
N1–H17 1.005 1.012 0.266
N1–H18 1.047 1.012 -1.432
O3–H19 0.912 0.962 2.886
C4–H20 1.128 1.087 -1.052
C4–H21 1.092 1.088 -0.111
C12–H22 1.117 1.080 -1.200
C13–H23 1.124 1.080 -1.304
C14–H24 0.975 1.081 4.998
C15–H25 1.164 1.080 -2.157
C16–H26 1.084 1.079 -0.285

# NCc1ccc(-c2ccc([N+](=O)[O-])cc2)cc1

Energy above the relaxed shape: 8.907 eV

N1: at (2.079, 4.577, 0.953); force (6.002, 1.275, 5.855)
C2: at (1.283, 4.275, -0.054); force (-3.170, -1.069, -6.216)
C3: at (0.780, 2.808, -0.127); force (1.086, 2.886, -1.069)
C4: at (0.887, 2.027, -1.363); force (-0.350, 4.340, 2.356)
C5: at (0.543, 0.781, -1.251); force (-2.270, -5.160, -2.808)
C6: at (-0.082, 0.131, -0.100); force (3.416, 3.667, -6.439)
C7: at (-0.453, -1.120, -0.120); force (-3.800, -11.434, 0.687)
C8: at (-1.286, -1.748, -1.228); force (2.866, -2.149, 3.258)
C9: at (-1.586, -3.211, -1.217); force (-1.312, 6.470, -4.048)
C10: at (-1.333, -3.859, -0.108); force (-0.570, -3.916, 0.213)
N11: at (-1.752, -5.323, -0.036); force (-1.045, 15.430, -13.256)
O12: at (-1.540, -5.844, 0.820); force (6.932, -13.083, 24.583)
O13: at (-2.310, -5.767, -0.896); force (-6.109, -3.079, -11.074)
C14: at (-0.627, -3.462, 0.928); force (3.866, 5.127, 6.145)
C15: at (-0.185, -2.010, 1.076); force (-1.615, -2.125, -4.086)
C16: at (-0.131, 0.834, 0.917); force (1.303, 9.111, 9.599)
C17: at (0.314, 2.336, 1.000); force (-1.647, -7.570, -3.883)
H18: at (2.318, 5.635, 1.131); force (-0.466, -3.178, -0.754)
H19: at (2.987, 3.892, 1.046); force (-2.942, 2.696, -0.376)
H20: at (1.752, 4.349, -1.029); force (0.549, 0.397, -0.802)
H21: at (0.439, 4.997, -0.207); force (0.347, -0.631, 0.770)
H22: at (1.016, 2.681, -2.207); force (0.695, -0.764, -0.698)
H23: at (0.504, 0.081, -2.147); force (0.418, 1.168, 0.874)
H24: at (-1.353, -1.165, -2.102); force (-0.612, 0.455, -0.961)
H25: at (-2.166, -3.541, -2.114); force (0.727, -0.283, 1.272)
H26: at (-0.308, -4.023, 1.904); force (-1.100, 0.386, -2.460)
H27: at (0.451, -1.726, 1.919); force (-0.383, 0.031, -0.435)
H28: at (-0.216, 0.631, 1.990); force (-1.085, -1.337, -0.648)
H29: at (0.459, 2.668, 1.906); force (0.270, 2.333, 4.397)

Bond to hydrogen, length, relaxed length, force on H away from its neighbour:
N1–H18 1.099 1.010 -3.282
N1–H19 1.141 1.011 -3.990
C2–H20 1.084 1.096 0.986
C2–H21 1.121 1.091 -0.773
C4–H22 1.075 1.082 0.167
C5–H23 1.138 1.081 -1.421
C8–H24 1.053 1.081 1.089
C9–H25 1.118 1.078 -1.314
C14–H26 1.170 1.079 -2.537
C15–H27 1.094 1.081 -0.550
C16–H28 1.095 1.081 -0.303
C17–H29 0.976 1.082 4.917